Conformers, calculated (isolated molecules, atoms numbered as in the SMILES, hydrogens last, machine-learned potential, ±0.4 kJ/mol):

**C=C[C@@H](OC/C=C\C#CC)[S@](C)=O**

conformer: shape | ΔE (kJ/mol)
1: C1-C2-C3-O4 2°; C2-C3-O4-C5 -148°; C3-O4-C5-C6 72°; O4-C5-C6-C7 -109°; C2-C3-S11-C12 -74° | 0.00
2: C1-C2-C3-O4 -2°; C2-C3-O4-C5 -156°; C3-O4-C5-C6 -174°; O4-C5-C6-C7 101°; C2-C3-S11-C12 -81° | 4.57
3: C1-C2-C3-O4 -2°; C2-C3-O4-C5 -157°; C3-O4-C5-C6 -172°; O4-C5-C6-C7 105°; C2-C3-S11-C12 -82° | 4.66
4: C1-C2-C3-O4 0°; C2-C3-O4-C5 -117°; C3-O4-C5-C6 -64°; O4-C5-C6-C7 123°; C2-C3-S11-C12 -73° | 9.44
5: C1-C2-C3-O4 3°; C2-C3-O4-C5 -148°; C3-O4-C5-C6 -177°; O4-C5-C6-C7 -127°; C2-C3-S11-C12 -70° | 10.33

**NCN1CCN(N)CC1**

1: H10-N1-C2-N3 48°; N1-C2-N3-C4 -169°; C5-N6-N7-H18 39°; C2 on N3 equatorial; N7 on N6 equatorial | 0.00
2: H10-N1-C2-N3 60°; N1-C2-N3-C4 -63°; C5-N6-N7-H18 -40°; C2 on N3 equatorial; N7 on N6 equatorial | 1.15
3: H10-N1-C2-N3 171°; N1-C2-N3-C4 -67°; C5-N6-N7-H18 -76°; C2 on N3 equatorial; N7 on N6 equatorial | 1.56
4: H10-N1-C2-N3 86°; N1-C2-N3-C4 61°; C5-N6-N7-H18 -76°; C2 on N3 equatorial; N7 on N6 equatorial | 5.77
5: H10-N1-C2-N3 60°; N1-C2-N3-C4 64°; C5-N6-N7-H18 -67°; C2 on N3 equatorial; N7 on N6 equatorial | 11.73

**CO[C@@H]1N[C@@H]2[C@@H]1C[C@H](OCC=O)C[C@@H]2O**

1: C1-O2-C3-N4 -177°; C7-C8-O9-C10 167°; C8-O9-C10-C11 95°; O9-C10-C11-O12 -168°; C13-C14-O15-H32 -153°; N4 on C5 equatorial; C3 on C6 equatorial; O9 on C8 axial; O15 on C14 axial | 0.00
2: C1-O2-C3-N4 -80°; C7-C8-O9-C10 167°; C8-O9-C10-C11 93°; O9-C10-C11-O12 -166°; C13-C14-O15-H32 -152°; N4 on C5 equatorial; C3 on C6 equatorial; O9 on C8 axial; O15 on C14 axial | 1.12
3: C1-O2-C3-N4 -70°; C7-C8-O9-C10 86°; C8-O9-C10-C11 76°; O9-C10-C11-O12 -4°; C13-C14-O15-H32 -28°; N4 on C5 equatorial; C3 on C6 equatorial; O9 on C8 axial; O15 on C14 axial; hydrogen bond O15-H···O9 2.05 Å | 3.03
4: C1-O2-C3-N4 -178°; C7-C8-O9-C10 77°; C8-O9-C10-C11 176°; O9-C10-C11-O12 180°; C13-C14-O15-H32 -154°; N4 on C5 equatorial; C3 on C6 equatorial; O9 on C8 axial; O15 on C14 axial | 4.23
5: C1-O2-C3-N4 -178°; C7-C8-O9-C10 86°; C8-O9-C10-C11 75°; O9-C10-C11-O12 -4°; C13-C14-O15-H32 -155°; N4 on C5 equatorial; C3 on C6 equatorial; O9 on C8 axial; O15 on C14 axial | 6.37

**CO[C@@H]1N[C@H]2[C@@H]1C[C@@H](OCC=O)C[C@@H]2O**

1: C1-O2-C3-N4 -70°; C7-C8-O9-C10 -164°; C8-O9-C10-C11 175°; O9-C10-C11-O12 176°; C13-C14-O15-H32 178° | 0.00
2: C1-O2-C3-N4 -179°; C7-C8-O9-C10 -98°; C8-O9-C10-C11 -73°; O9-C10-C11-O12 5°; C13-C14-O15-H32 43° | 0.01
3: C1-O2-C3-N4 -69°; C7-C8-O9-C10 -82°; C8-O9-C10-C11 -76°; O9-C10-C11-O12 165°; C13-C14-O15-H32 56° | 0.13
4: C1-O2-C3-N4 -179°; C7-C8-O9-C10 -166°; C8-O9-C10-C11 171°; O9-C10-C11-O12 175°; C13-C14-O15-H32 177° | 1.48
5: C1-O2-C3-N4 -180°; C7-C8-O9-C10 -156°; C8-O9-C10-C11 75°; O9-C10-C11-O12 -4°; C13-C14-O15-H32 -65° | 5.37